Deprotonation enthalpies, computed (isolated molecules, 298.15 K, ±0.5 kcal/mol):

CSC(O)C(C)=O

ion formed: atom, deprotonation enthalpy (kcal/mol)
[CH2-]C(=O)C(O)SC: C, 352.5
CS[C-](O)C(C)=O: C, 354.4

N#CC(O)C(=O)CCF

N#C[C-](O)C(=O)CCF: C, 330.0
N#CC(O)C(=O)[CH-]CF: C, 333.5
N#CC([O-])C(=O)CCF: O, 341.9

N#CC(O)C(=O)CO

N#C[C-](O)C(=O)CO: C, 325.3
N#CC(O)C(=O)[CH-]O: C, 337.1
N#CC([O-])C(=O)CO: O, 341.0

NC(=O)CC(=O)CO

NC(=O)[CH-]C(=O)CO: C, 332.8
[NH-]C(=O)CC(=O)CO: N, 342.8
NC(=O)CC(=O)[CH-]O: C, 345.4
NC(=O)CC(=O)C[O-]: O, 359.7